**Calculated conformers (gas phase, atoms numbered as in the SMILES, hydrogens last, from a machine-learned potential, ±0.4 kJ/mol)**

**C1CC[C@@]23CCS[C@H]2OCC[C@@H]3C1**

conformer  shape                    relative energy (kJ/mol)
1          differs in other angles  0.0
2          differs in other angles  11.3

**C1CC[C@@]23CCS[C@H]2OCC[C@H]3C1**

conformer  shape                                                                                                                                   relative energy (kJ/mol)
1          C5 on C4 axial; C8 on C4 equatorial; C11 on C12 axial; C3 on C4 axial; C5 on C4 equatorial; S7 on C8 equatorial; C13 on C12 equatorial  0.0
2          differs in other angles                                                                                                                 24.1
3          differs in other angles                                                                                                                 31.0

**C1CC[C@@]23CCSC[C@H]2NCC[C@H]3C1**

conformer  shape                                                                                                                                                                                               relative energy (kJ/mol)
1          C5 on C4 axial; C9 on C4 equatorial; C12 on C13 axial; C3 on C4 axial; C13 on C4 equatorial; N10 on C9 equatorial; C3 on C4 axial; C5 on C4 equatorial; C8 on C9 equatorial; C14 on C13 equatorial  0.0
2          differs in other angles                                                                                                                                                                             21.1
3          differs in other angles                                                                                                                                                                             24.5
4          differs in other angles                                                                                                                                                                             33.1

**C1CC[C@@]23CNCC[C@@H]2CCC[C@@H]3C1**

conformer  shape                                                                                                                                                                                               relative energy (kJ/mol)
1          C5 on C4 axial; C9 on C4 equatorial; C12 on C13 equatorial; C3 on C4 axial; C13 on C4 equatorial; C10 on C9 axial; C3 on C4 equatorial; C5 on C4 axial; C8 on C9 equatorial; C14 on C13 equatorial  0.0
2          differs in other angles                                                                                                                                                                             23.5